Conformers (computed, gas phase, atoms numbered as in the SMILES, hydrogens last, ±0.004 eV):

**CC(C)[C@]1(CN)CNC[C@H](C)C1**

conformer: shape | energy above the lowest (eV)
1: C1-C2-C4-C5 175°; C2-C4-C5-N6 58°; C4-C5-N6-H22 169°; C2 on C4 equatorial; C5 on C4 axial; C11 on C10 equatorial | 0.000
2: C1-C2-C4-C5 82°; C2-C4-C5-N6 -60°; C4-C5-N6-H22 -53°; C2 on C4 equatorial; C5 on C4 axial; C11 on C10 equatorial | 0.068
3: C1-C2-C4-C5 172°; C2-C4-C5-N6 175°; C4-C5-N6-H22 168°; C2 on C4 equatorial; C5 on C4 axial; C11 on C10 equatorial | 0.105
4: C1-C2-C4-C5 -58°; C2-C4-C5-N6 -153°; C4-C5-N6-H22 82°; C2 on C4 equatorial; C5 on C4 axial; C11 on C10 equatorial; hydrogen bond N8-H···N6 2.19 Å | 0.136
5: C1-C2-C4-C5 68°; C2-C4-C5-N6 -163°; C4-C5-N6-H22 -55°; C2 on C4 equatorial; C5 on C4 axial; C11 on C10 equatorial | 0.159

**CC(C)[C@]1(CN)CNC[C@@H](C)C1**

1: C1-C2-C4-C5 172°; C2-C4-C5-N6 59°; C4-C5-N6-H22 165°; C2 on C4 equatorial; C5 on C4 axial; C11 on C10 axial | 0.000
2: C1-C2-C4-C5 74°; C2-C4-C5-N6 -168°; C4-C5-N6-H22 -161°; hydrogen bond N8-H···N6 2.30 Å | 0.025
3: C1-C2-C4-C5 81°; C2-C4-C5-N6 -59°; C4-C5-N6-H22 -61°; C2 on C4 equatorial; C5 on C4 axial; C11 on C10 axial | 0.063
4: C1-C2-C4-C5 -162°; C2-C4-C5-N6 -169°; C4-C5-N6-H22 -158°; hydrogen bond N8-H···N6 2.25 Å | 0.065
5: C1-C2-C4-C5 -44°; C2-C4-C5-N6 -55°; C4-C5-N6-H22 -71° | 0.071

**CS[C@H]1CCC[C@H](OC(C)=O)N1**

1: C1-S2-C3-C4 180°; C6-C7-O8-C9 82°; C7-O8-C9-C10 179°; S2 on C3 axial; O8 on C7 equatorial | 0.000
2: C1-S2-C3-C4 170°; C6-C7-O8-C9 161°; C7-O8-C9-C10 175° | 0.105
3: C1-S2-C3-C4 169°; C6-C7-O8-C9 82°; C7-O8-C9-C10 180° | 0.142
4: C1-S2-C3-C4 160°; C6-C7-O8-C9 77°; C7-O8-C9-C10 178° | 0.150
5: C1-S2-C3-C4 72°; C6-C7-O8-C9 77°; C7-O8-C9-C10 178° | 0.208

**CS[C@H]1CCC[C@@H](OC(C)=O)N1**

1: C1-S2-C3-C4 -62°; C6-C7-O8-C9 -169°; C7-O8-C9-C10 -180°; S2 on C3 equatorial; O8 on C7 equatorial; hydrogen bond N12-H···O11 2.30 Å | 0.000
2: C1-S2-C3-C4 79°; C6-C7-O8-C9 -168°; C7-O8-C9-C10 -180°; S2 on C3 equatorial; O8 on C7 equatorial | 0.064
3: C1-S2-C3-C4 -61°; C6-C7-O8-C9 -82°; C7-O8-C9-C10 180°; S2 on C3 equatorial; O8 on C7 equatorial | 0.067
4: C1-S2-C3-C4 80°; C6-C7-O8-C9 -82°; C7-O8-C9-C10 -180°; S2 on C3 equatorial; O8 on C7 equatorial | 0.135
5: C1-S2-C3-C4 170°; C6-C7-O8-C9 -82°; C7-O8-C9-C10 -180°; S2 on C3 equatorial; O8 on C7 equatorial | 0.146